**Proton affinities of CC(=O)NC1CC(S(C)(=O)=O)C(=O)O1 (computed, isolated molecules, 298.15 K, ±0.6 kcal/mol)**

ion formed: atom | proton affinity (kcal/mol)
- CC(=[OH+])NC1CC(S(C)(=O)=O)C(=O)O1: O | 212.2
- CC(=O)NC1CC(S(C)(=O)=O)C(=[OH+])O1: O | 202.0